## Reaction enthalpies from bond strengths, calculated (isolated molecules, 298.15 K, bond dissociation enthalpies in kJ/mol, from a machine-learned potential, ±2 kJ/mol)

O=CCC(=O)C=CCO + hydrogen bromide (Br) → OCC=CBr + O=CCC=O; broken C-C in O=CCC(=O)C=CCO 408, Br-H in hydrogen bromide (Br) 365; formed C-Br in OCC=CBr 335, C-H in O=CCC=O 373; ΔH 773 - 708 = 65 kJ/mol

O=CCC(=O)C=CCS + water (O) → O=C(O)C=CCS + acetaldehyde (CC=O); broken C-C in O=CCC(=O)C=CCS 315, O-H in water (O) 496; formed C-O in O=C(O)C=CCS 455, C-H in acetaldehyde (CC=O) 399; ΔH 811 - 854 = -43 kJ/mol